Electron affinities of radicals, computed (gas phase, 298.15 K, from a machine-learned potential, ±0.02 eV)

| radical | anion | electron affinity (eV) |
| --- | --- | --- |
| C[N]C(=O)NCC(N)=O | C[N-]C(=O)NCC(N)=O | 2.860 |
| CNC(=O)[N]CC(N)=O | CNC(=O)[N-]CC(N)=O | 2.889 |
| CNC(=O)N[CH]C(N)=O | CNC(=O)N[CH-]C(N)=O | 1.637 |
| CNC(=O)NCC([NH])=O | CNC(=O)NCC([NH-])=O | 3.352 |